Enthalpies of homolysis, computed (isolated molecules, 298.15 K, ±2 kJ/mol)

N#CC(Cc1ccccc1)CC(F)F

bond	radicals formed	enthalpy of homolysis (kJ/mol)
C-C	[C]#N + FC(F)C[CH]Cc1ccccc1	497.6
C-C	N#C[CH]CC(F)F + [CH2]c1ccccc1	296.4
C-C	[CH2]C(C#N)CC(F)F + [c]1ccccc1	438.0
C-C	N#C[CH]Cc1ccccc1 + [CH2]C(F)F	351.1
C-C	[CH2]C(C#N)Cc1ccccc1 + F[CH]F	403.1
C-F	N#CC(C[CH]F)Cc1ccccc1 + [F]	505.9
C-H	N#C[C](Cc1ccccc1)CC(F)F + [H]	379.4
C-H	N#CC([CH]c1ccccc1)CC(F)F + [H]	376.3
C-H	N#CC(Cc1[c]cccc1)CC(F)F + [H]	470.8
C-H	N#CC(Cc1c[c]ccc1)CC(F)F + [H]	472.4
C-H	N#CC(Cc1cc[c]cc1)CC(F)F + [H]	473.6
C-H	N#CC([CH]C(F)F)Cc1ccccc1 + [H]	430.5
C-H	N#CC(C[C](F)F)Cc1ccccc1 + [H]	425.0

NC(=O)c1cc(Br)on1

bond	radicals formed	enthalpy of homolysis (kJ/mol)
C-N	[NH2] + O=[C]c1cc(Br)on1	435.9
C-C	N[C]=O + Brc1c[c]no1	442.5
C-Br	NC(=O)c1c[c]on1 + [Br]	354.8
N-H	[NH]C(=O)c1cc(Br)on1 + [H]	487.8
C-H	NC(=O)c1[c]c(Br)on1 + [H]	519.5

CN(CC1CC1)C(=O)CC1CC1

bond	radicals formed	enthalpy of homolysis (kJ/mol)
C-N	[CH3] + O=C(CC1CC1)[N]CC1CC1	369.6
C-N	C[N]C(=O)CC1CC1 + [CH2]C1CC1	363.4
C-C	[CH2]N(C)C(=O)CC1CC1 + [CH]1CC1	385.8
C-N	C[N]CC1CC1 + O=[C]CC1CC1	377.1
C-C	CN([C]=O)CC1CC1 + [CH2]C1CC1	342.5
C-C	[CH2]C(=O)N(C)CC1CC1 + [CH]1CC1	396.8
C-H	[CH2]N(CC1CC1)C(=O)CC1CC1 + [H]	382.8
C-H	CN([CH]C1CC1)C(=O)CC1CC1 + [H]	389.6
C-H	CN(C[C]1CC1)C(=O)CC1CC1 + [H]	444.6
C-H	CN(CC1[CH]C1)C(=O)CC1CC1 + [H]	455.4
C-H	CN(CC1CC1)C(=O)[CH]C1CC1 + [H]	380.0
C-H	CN(CC1CC1)C(=O)C[C]1CC1 + [H]	443.6
C-H	CN(CC1CC1)C(=O)CC1[CH]C1 + [H]	454.7

CNC(=O)CO

bond	radicals formed	enthalpy of homolysis (kJ/mol)
C-N	[CH3] + [NH]C(=O)CO	400.6
C-N	C[NH] + O=[C]CO	413.9
C-C	CN[C]=O + [CH2]O	359.8
C-O	[CH2]C(=O)NC + [OH]	385.4
C-H	[CH2]NC(=O)CO + [H]	393.9
N-H	C[N]C(=O)CO + [H]	450.9
C-H	CNC(=O)[CH]O + [H]	356.1
O-H	CNC(=O)C[O] + [H]	440.9